**Isomers, calculated (gas phase, 298.15 K)**

C11H8F4O3 (±0.8 kcal/mol):

isomer,enthalpy above the lowest of these (kcal/mol)
O=C(COC(F)(F)F)C(=O)Cc1ccc(F)cc1,24.2
O=C1OC[C@@H](OC(F)(F)F)[C@@H]1c1ccc(F)cc1,7.6
O=C(CF)OC(=O)Cc1ccc(C(F)(F)F)cc1,5.5
O=C(Cc1ccc(F)cc1)OC(=O)CC(F)(F)F,0.0

C14H14O (±0.2 kcal/mol):

isomer,enthalpy above the lowest of these (kcal/mol)
C#CC[C@@H](C=O)/C=C\c1ccc(C)cc1,1.4
C#CC[C@@H](C=O)/C=C/c1ccc(C)cc1,0.0